**Computed isomers of C13H18O2 (gas phase, 298.15 K, machine-learned potential, ±0.7 kcal/mol)**

isomer: relative enthalpy (kcal/mol)
Cc1ccc([C@H](CC(C)C)C(=O)O)cc1: 0.0
CC(C)(C)C[C@H](C(=O)O)c1ccccc1: 1.1
CC(C)[C@H](CCc1ccccc1)C(=O)O: 1.9
COc1ccc(CCCCC(C)=O)cc1: 29.1